# Calculated bond strengths of CC(=O)C(CS)CCC1CC1 (isolated molecules, 298.15 K, from a machine-learned potential, ±0.5 kcal/mol)

| bond | radicals formed | bond dissociation enthalpy (kcal/mol) |
| --- | --- | --- |
| C-C | CC(=O)[CH]CCC1CC1 + [CH2]S | 74.8 |
| C-S | [CH2]C(CCC1CC1)C(C)=O + sulfanyl radical, [SH] | 75.0 |
| C-C | CC(=O)[CH]CS + [CH2]CC1CC1 | 79.9 |
| C-C | acetyl radical, C[C]=O + SC[CH]CCC1CC1 | 81.4 |
| C-C | methyl radical, [CH3] + O=[C]C(CS)CCC1CC1 | 85.2 |
| C-C | [CH2]C(CS)C(C)=O + [CH2]C1CC1 | 85.9 |
| S-H | CC(=O)C(C[S])CCC1CC1 + hydrogen atom, [H] | 87.4 |
| C-H | CC(=O)[C](CS)CCC1CC1 + hydrogen atom, [H] | 88.4 |
| C-H | CC(=O)C([CH]S)CCC1CC1 + hydrogen atom, [H] | 93.5 |
| C-H | CC(=O)C(CS)C[CH]C1CC1 + hydrogen atom, [H] | 95.9 |
| C-H | [CH2]C(=O)C(CS)CCC1CC1 + hydrogen atom, [H] | 96.1 |
| C-H | CC(=O)C([CH]CC1CC1)CS + hydrogen atom, [H] | 98.4 |
| C-C | [CH2]CC(CS)C(C)=O + [CH]1CC1 | 98.8 |
| C-H | CC(=O)C(CS)CC[C]1CC1 + hydrogen atom, [H] | 106.3 |
| C-H | CC(=O)C(CS)CCC1[CH]C1 + hydrogen atom, [H] | 108.9 |